Geometry, calculated (isolated molecules, Å, at the energy minimum)

C=C[C@@]1(N(C)C)C[C@@H](OC)c2n[nH]nc21, C10H16N4O

Rotational constants (GHz): 0.869, 0.512, 0.466

31
C=C[C@@]1(N(C)C)C[C@@H](OC)c2n[nH]nc21
H 1.327 0.812 1.708
H -0.240 0.183 2.214
C 0.054 2.509 -1.663
C 0.459 0.245 1.381
H 1.663 0.384 -1.758
N -1.435 -0.486 -1.690
H -3.039 0.773 -0.041
C 0.875 -3.383 1.899
C 0.792 -1.219 1.007
H 1.848 -1.350 0.740
H 2.407 0.683 -0.172
H -1.701 -2.296 -2.598
H -3.409 2.249 1.011
H -1.033 2.664 1.313
C -0.089 -1.415 -0.190
H 0.774 3.194 -2.106
N 0.686 1.841 -0.531
H -0.276 1.802 -2.436
N -1.244 -1.794 -1.858
O 0.491 -2.038 2.114
C -0.260 0.965 0.187
N -0.441 -2.415 -0.995
C 1.879 1.151 -1.000
C -0.692 -0.238 -0.612
C -1.375 1.819 0.724
C -2.677 1.598 0.556
H 1.952 -3.455 1.720
H 0.345 -3.816 1.049
H 0.624 -3.931 2.802
H 2.546 1.886 -1.446
H -0.809 3.079 -1.331

C=C[C@@]1(N(C)C)C[C@H](OC)c2n[nH]nc21, C10H16N4O

Rotational constants (GHz): 0.857, 0.557, 0.473

31
C=C[C@@]1(N(C)C)C[C@H](OC)c2n[nH]nc21
C -1.505 0.402 1.077
C 1.577 -1.136 1.016
H 0.022 1.681 -2.808
N -0.384 -0.812 -2.091
H -0.466 2.279 0.812
H -2.452 -1.832 3.257
C 0.673 0.757 -0.244
H 1.039 3.222 -2.705
C -0.203 1.235 0.975
H 1.123 -1.940 0.419
H 3.050 0.534 -1.455
N -1.586 -1.383 -2.000
C -1.500 -0.308 -0.241
H -1.936 -1.979 -2.729
H 3.635 -0.811 -0.471
H 0.900 -0.901 1.832
C 0.696 2.308 -2.242
H -3.451 -0.529 2.573
C 2.745 -0.339 -0.884
H 1.802 2.607 -0.484
N -2.312 -1.119 -0.916
C -0.327 -0.116 -0.957
H 2.510 -1.511 1.434
C 1.107 1.971 -1.023
H -2.382 1.046 1.202
H 0.358 1.173 1.904
H 2.261 -1.050 -1.568
N 1.877 0.049 0.222
H -2.843 -1.827 1.521
O -1.416 -0.470 2.187
C -2.609 -1.203 2.386

CCCC(=O)CNC(C)=O, C7H13NO2

Rotational constants (GHz): 3.699, 0.505, 0.477

23
CCCC(=O)CNC(C)=O
N 0.041 -1.402 1.226
O -0.465 -1.235 3.412
C 0.070 0.018 1.033
H 1.633 2.061 -0.302
H -1.307 -3.752 2.701
H 0.054 -3.910 1.577
H 0.776 0.498 1.716
H 0.336 -3.774 3.326
C -0.285 -3.442 2.498
H -0.837 2.204 -3.828
C 0.447 0.338 -0.394
C 0.592 2.109 -2.202
H 1.277 1.447 -2.729
H -1.513 2.618 -2.256
H -0.904 0.470 1.243
H -0.076 2.388 -0.155
C 0.654 1.798 -0.715
C -0.813 1.956 -2.768
C -0.246 -1.936 2.438
H 0.203 -1.971 0.413
O 0.587 -0.543 -1.216
H -1.168 0.932 -2.658
H 0.943 3.129 -2.359

CP(C)[C@@H](O)C(=O)CC1CC1, C8H15O2P

Rotational constants (GHz): 1.474, 0.631, 0.528

26
CP(C)[C@@H](O)C(=O)CC1CC1
H 2.624 -0.349 -3.607
O -0.398 2.247 -0.502
C -1.747 -1.253 2.652
H 3.103 -0.040 -1.153
H -2.412 -0.067 -0.037
O -2.043 1.420 1.336
H -1.255 -1.900 3.377
H 1.188 -0.492 2.870
C 0.641 0.130 2.163
H -2.061 -0.330 3.136
H 1.762 -1.211 -0.754
H 1.291 -1.516 -3.189
H -0.540 -0.795 -1.642
C -1.571 0.445 0.447
C 2.152 -0.465 -1.433
H -1.588 2.235 1.073
H 1.466 1.443 -2.307
H -2.621 -1.779 2.269
H 0.149 0.940 2.701
C -0.306 0.256 -1.818
C -0.723 1.082 -0.627
C 1.158 0.424 -2.127
H 1.356 0.547 1.454
C 1.866 -0.648 -2.900
P -0.577 -0.919 1.282
H -0.916 0.594 -2.661

CCC[C@@](N)(C#N)c1ccc(C)cc1, C12H16N2

Rotational constants (GHz): 1.013, 0.435, 0.395

30
CCC[C@@](N)(C#N)c1ccc(C)cc1
H 2.181 -1.614 2.815
H 1.731 -2.690 -0.032
C 0.200 2.476 -0.540
H -2.727 4.153 -0.326
H -2.189 -0.544 -0.578
C -1.159 2.682 -0.299
C -0.152 0.100 -0.796
C 0.478 -1.837 1.495
H -1.655 4.263 1.065
H 0.874 3.323 -0.542
H 0.039 -0.867 1.734
N 1.360 -1.222 -2.166
C 1.355 -2.305 2.648
C -2.003 1.576 -0.320
H 1.752 -2.138 -2.340
H -3.063 1.709 -0.149
C -1.691 4.056 -0.005
C 1.272 -1.725 0.204
N -1.421 -3.090 -1.447
C -1.508 0.297 -0.563
H 0.853 -0.944 -2.998
C 0.452 -1.278 -1.020
C 0.701 1.205 -0.785
H 0.785 -2.375 3.573
H 1.753 1.065 -0.987
H 1.779 -3.288 2.442
H 2.079 -1.000 0.314
H -1.103 4.821 -0.510
C -0.622 -2.278 -1.245
H -0.351 -2.533 1.357

NC(=O)[C@@H]1CC[C@@H](OC(F)(F)F)C1=O, C7H8F3NO3

Rotational constants (GHz): 1.519, 0.368, 0.329

22
NC(=O)[C@@H]1CC[C@@H](OC(F)(F)F)C1=O
F 2.364 -0.163 2.975
C -0.344 -0.691 -0.063
O 0.273 -0.471 2.286
H -1.023 -2.009 -2.141
C 0.422 0.104 0.995
H -1.997 0.246 -0.945
H -1.120 1.511 1.426
C -0.384 1.662 -0.616
H 0.557 1.868 -1.125
C -0.911 0.301 -1.070
H -1.065 2.472 -0.858
H -0.638 -1.620 -3.788
F 1.862 -2.010 2.012
F 1.061 -1.567 3.965
C -0.617 -0.043 -2.526
O -0.198 0.792 -3.302
C -0.168 1.498 0.893
H 1.474 0.119 0.697
C 1.373 -1.048 2.795
H 0.479 2.257 1.324
O -0.495 -1.886 -0.065
N -0.907 -1.321 -2.868